Enthalpies of isomers, calculated (isolated molecules, 298.15 K):

C21H25NO2 (±1.4 kJ/mol)

| isomer | relative enthalpy (kJ/mol) |
| --- | --- |
| CC(C)[C@@H]1CCC[C@@H]1NC(=O)c1cccc(Oc2ccccc2)c1 | 0.0 |
| CC(C)[C@@H]1CCC[C@H]1NC(=O)c1cccc(Oc2ccccc2)c1 | 3.8 |

C6H9NOS2 (±0.8 kJ/mol)

| isomer | relative enthalpy (kJ/mol) |
| --- | --- |
| C=C[C@@H](S)S/C=C\C(N)=O | 0.0 |
| C=C[C@@H](S)S/C=C/C(N)=O | 0.7 |

C12H22O2S (±1 kJ/mol)

| isomer | relative enthalpy (kJ/mol) |
| --- | --- |
| CS(=O)(=O)[C@@H]1CCC[C@H]2CCCC[C@@H]2C1 | 0.0 |
| CS(=O)(=O)[C@@H]1CCC[C@@H]2CCCC[C@H]2C1 | 2.4 |
| CS(=O)(=O)[C@@H]1CCC[C@@H]2CCCC[C@@H]2C1 | 5.8 |
| CS(=O)(=O)[C@@H]1CCC[C@H]2CCCC[C@H]2C1 | 11.7 |

C4H3NO3 (±1.5 kJ/mol)

| isomer | relative enthalpy (kJ/mol) |
| --- | --- |
| O=C(O)c1cocn1 | 0.0 |
| O=C(O)c1cnco1 | 3.7 |
| N#CCC(=O)C(=O)O | 18.0 |
| N#CC(=O)CC(=O)O | 28.6 |
| O=Cc1coc(O)n1 | 64.0 |
| O=COc1ccon1 | 174.0 |
| O=Cc1cc(O)on1 | 177.3 |
| O=Cc1cc(O)no1 | 178.5 |
| 2-nitrosooxyfuran, O=NOc1ccco1 | 334.6 |
| O=[N+]([O-])c1ccoc1 | 344.4 |
| O=C=C/C=C\[N+](=O)[O-] | 388.2 |
| C#CC(=O)C[N+](=O)[O-] | 475.6 |

C15H26N4O2 (±1.3 kJ/mol)

| isomer | relative enthalpy (kJ/mol) |
| --- | --- |
| C[C@@H]1C[C@@H](CC[C@@H](NN)c2cnc[nH]2)[C@H](CCO)[C@H]1C=O | 0.0 |
| C[C@@H]1C[C@@H](CC[C@@H](NN)c2cnc[nH]2)[C@@H](CCO)[C@@H]1C=O | 9.5 |
| C[C@@H]1C[C@@H](CC[C@@H](NN)c2cnc[nH]2)[C@H](CCO)[C@@H]1C=O | 12.7 |
| C[C@@H]1C[C@@H](CC[C@H](NN)c2cnc[nH]2)[C@H](CCO)[C@@H]1C=O | 18.7 |

C5H5FN2O (±1.7 kJ/mol)

| isomer | relative enthalpy (kJ/mol) |
| --- | --- |
| COc1ccnc(F)n1 | 0.0 |
| OCc1ccnc(F)n1 | 2.7 |
| COc1nccc(F)n1 | 7.4 |